## Calculated bonds broken and formed (isolated molecules, 298.15 K, bond dissociation enthalpies in kJ/mol, machine-learned potential, ±2 kJ/mol)

COc1nc(N(C)C)co1 + chlorine, ClCl → hydrogen chloride, Cl + CN(C)c1coc(OCCl)n1: ΔH -117.3 kJ/mol
  broken: H-C in COc1nc(N(C)C)co1 417.5, Cl-Cl in chlorine, ClCl 242.0
  formed: H-Cl in hydrogen chloride, Cl 431.1, C-Cl in CN(C)c1coc(OCCl)n1 345.7

CC(=O)c1cc(C(N)=O)[nH]n1 + hydrogen chloride, Cl → NC(=O)c1cc(C(=O)CCl)n[nH]1 + hydrogen, [H][H]: ΔH 84.6 kJ/mol
  broken: C-H in CC(=O)c1cc(C(N)=O)[nH]n1 401.3, Cl-H in hydrogen chloride, Cl 431.1
  formed: C-Cl in NC(=O)c1cc(C(=O)CCl)n[nH]1 312.4, H-H in hydrogen, [H][H] 435.4